# Enthalpies of isomers, calculated (isolated molecules, 298.15 K)

## C6H9FOS (±1.7 kJ/mol)

| isomer | relative enthalpy (kJ/mol) |
| --- | --- |
| CS[C@@H]1CC[C@@H](F)C1=O | 0 |
| C=CCCOC(=S)CF | 103 |
| C=C[C@@H](S)O/C=C/CF | 150 |
| C[S@@](=O)/C=C/[C@@H]1C[C@H]1F | 205 |

## C9H20N6O2S4 (±1.3 kJ/mol)

| isomer | relative enthalpy (kJ/mol) |
| --- | --- |
| NN[C@@]1(S)CN[C@@H](N(CS)[C@@H]2CCN[C@H]([N+](=O)[O-])[C@H]2S)S1 | 0 |
| NN[C@@]1(S)CN[C@@H](N(CS)[C@@H]2CCN[C@@H]([N+](=O)[O-])[C@H]2S)S1 | 2 |
| NN[C@@]1(S)CN[C@@H](N(CS)[C@H]2CCN[C@@H]([N+](=O)[O-])[C@H]2S)S1 | 10 |
| NN[C@@]1(S)CN[C@@H](N(CS)[C@@H]2CCN[C@H]([N+](=O)[O-])[C@@H]2S)S1 | 12 |

## C6H11NO2 (±1.7 kJ/mol)

| isomer | relative enthalpy (kJ/mol) |
| --- | --- |
| CC/C=C/OCC(N)=O | 0 |
| C=C[C@@H](CO)O/C=C\N | 134 |

## C14H13NS (±3 kJ/mol)

| isomer | relative enthalpy (kJ/mol) |
| --- | --- |
| Nc1ccc(/C=C/C=C/c2cccs2)cc1 | 0 |
| C(=C\c1cccs1)/C=N/Cc1ccccc1 | 37 |
| CS/C=C/C=C/C=C/c1ccc(C#N)cc1 | 73 |

## C5H5F3O3 (±0.9 kJ/mol)

| isomer | relative enthalpy (kJ/mol) |
| --- | --- |
| O=C1OC[C@@H](C(F)(F)F)[C@@H]1O | 0 |
| O=C1OC[C@@H](C(F)(F)F)[C@H]1O | 8 |

## C12H16N2O (±1 kJ/mol)

| isomer | relative enthalpy (kJ/mol) |
| --- | --- |
| C/N=C(/CNC(C)=O)Cc1ccccc1 | 0 |
| C/N=C(\CNC(C)=O)Cc1ccccc1 | 7 |